Reaction enthalpies from bond strengths (calculated, gas phase, 298.15 K, bond dissociation enthalpies in kJ/mol, ±2 kJ/mol):

COC(C)(OC)C(C)C + OO (hydrogen peroxide) -> CC(C)O (2-propanol) + COC(C)(O)OC
Broken: C-C in COC(C)(OC)C(C)C 355.3, O-O in OO (hydrogen peroxide) 209.5
Formed: C-O in CC(C)O (2-propanol) 398.9, C-O in COC(C)(O)OC 432.0
ΔH = 564.8 - 830.9 = -266.1 kJ/mol